## Computed heats of reaction (isolated molecules, 298.15 K, ±0.6 kcal/mol)

reaction                                                                      reaction enthalpy (kcal/mol)
CS(=O)(=O)CSCCO = CS(=O)(=O)CSCC=O + hydrogen, [H][H]                         19.7
CS(=O)(=O)CSCCl + hydrogen peroxide, OO = CS(=O)(=O)CS(=O)CCl + water, O      -47.5
CS(=O)(=O)CSCS + chlorine, ClCl = CS(=O)(=O)CSC(S)Cl + hydrogen chloride, Cl  -25.1
CS(=O)CSCB(O)O + hydrogen peroxide, OO = CS(=O)CS(=O)CB(O)O + water, O        -47.7